Isomers of C8H8N8O5S (calculated, gas phase, 298.15 K, ±1.3 kJ/mol):

| isomer | ΔH relative to the lowest isomer listed (kJ/mol) |
| --- | --- |
| COc1n[nH]nc1S[C@]1([N+](=O)[O-])COc2c1nnn2/C=N/O | 0 |
| COc1n[nH]nc1S[C@]1([N+](=O)[O-])COc2c1nnn2/C=N\O | 4 |